# Calculated geometry (isolated molecules, Å, at the energy minimum)

38
C12H22N2O2
C 0.9306 -1.8311 -4.1129
H -0.1543 -2.0362 -2.2168
H 1.2953 0.4784 1.2587
H -2.9524 -0.5875 -0.0348
O 0.6752 0.9021 -0.6645
H -0.4982 0.2261 3.1198
C -0.8702 0.4954 1.1370
C 0.6047 2.5177 1.0792
H 0.2695 3.8416 2.7537
H -0.9269 -0.8266 -3.2639
C -2.4420 -1.2537 0.6595
C 1.3604 -0.1722 -1.1025
N -1.1654 0.7376 2.5519
H 1.0787 0.6246 -3.0580
H -2.9497 -1.2056 1.6304
H -2.5196 -2.2705 0.2762
N -1.0373 -0.8865 0.7415
H -1.6010 1.0756 0.5640
H 1.6031 2.8780 0.8318
H 0.7803 -1.2819 -5.0411
H 0.8987 -2.8976 -4.3206
C -1.0806 2.1560 2.8912
C 0.5081 1.0382 0.7529
C 0.0177 -1.2901 -2.9915
H 1.0389 2.3202 3.1808
H -1.2993 2.2700 3.9526
C 2.1424 -1.2852 -3.3261
H 2.9552 -0.8277 -3.8848
C 0.2712 2.7706 2.5450
H 0.7359 -1.5642 1.6356
H 2.5430 -2.0262 -2.6374
H -0.1023 3.0547 0.4408
H -0.7363 -1.9150 2.5889
O 2.0044 -0.9042 -0.3930
H -1.8712 2.6737 2.3414
C 1.1813 -0.3460 -2.5768
C -0.3156 -1.8341 1.5772
H -0.3721 -2.8183 1.1150
SMILES: CN(C)[C@H]1NCCC[C@@H]1OC(=O)C1CCC1